A distorted molecule, calculated positions (Å), relaxed positions (Å), forces (eV/Å, ±0.009) and work on the way back, half of force times distance (eV). Atoms in the order of the SMILES, hydrogens last

# C#CCOC(=O)/C=C/C=C

atom x y z x0 y0 z0 Fx Fy Fz work
C1 2.66 1.89 -3.83 2.56 1.91 -3.86 -3.89 0.22 6.36 0.10
C2 1.95 1.95 -2.79 2.00 1.96 -2.79 3.56 -0.19 -3.39 0.09
C3 1.46 2.05 -1.44 1.34 2.05 -1.50 -6.92 0.10 -3.09 0.51
O4 0.78 0.77 -1.15 0.83 0.75 -1.18 2.34 0.63 -1.89 0.08
C5 0.21 0.76 0.02 0.18 0.70 0.01 -1.13 -6.11 -1.31 0.21
O6 0.06 1.64 0.73 0.05 1.66 0.73 -0.44 5.39 3.91 0.06
C7 -0.30 -0.63 0.29 -0.32 -0.66 0.27 -0.09 -0.41 -0.36 0.01
C8 -1.03 -0.93 1.39 -0.99 -0.92 1.40 0.45 2.68 0.60 0.03
C9 -1.59 -2.18 1.72 -1.52 -2.23 1.74 0.50 -2.39 0.02 0.08
C10 -2.16 -2.49 2.90 -2.18 -2.48 2.87 -0.50 0.54 -0.53 0.02
H11 3.01 1.91 -4.76 3.04 1.86 -4.80 1.26 -0.01 -3.04 0.08
H12 2.08 2.32 -0.70 2.04 2.36 -0.73 2.13 0.89 2.24 -0.06
H13 0.46 2.78 -1.52 0.52 2.76 -1.52 2.93 -1.17 0.54 0.10
H14 -0.09 -1.39 -0.45 -0.12 -1.42 -0.47 -0.04 0.05 0.01 0.00
H15 -1.14 -0.06 2.11 -1.15 -0.11 2.10 -0.13 -1.13 -0.73 0.03
H16 -1.36 -3.05 1.05 -1.35 -3.03 1.03 -0.33 1.02 0.43 0.00
H17 -2.55 -3.46 3.11 -2.57 -3.46 3.10 0.08 -0.43 -0.03 0.00
H18 -2.44 -1.73 3.60 -2.36 -1.69 3.59 0.20 0.32 0.25 0.01

Sum of the work: 1.34 eV. Energy above the relaxed shape: 1.34 eV